Distorted molecules: calculated positions (Å) and forces (eV/Å, ±0.009); atoms in the order of the SMILES, hydrogens last

N#Cc1ccc(CC(N)(N)O)cc1

Energy above the relaxed shape: 6.939 eV

N1: at (-2.111, -4.046, -3.293); force (3.381, 4.948, 3.184)
C2: at (-1.495, -3.182, -2.637); force (-6.380, -8.889, -6.288)
C3: at (-0.906, -2.478, -1.704); force (2.258, 4.992, 5.753)
C4: at (-1.413, -2.383, -0.168); force (7.525, 5.319, -6.751)
C5: at (-0.754, -1.337, 0.530); force (-2.772, -3.504, 2.474)
C6: at (0.295, -0.582, 0.131); force (3.619, 0.603, -3.883)
C7: at (1.058, 0.374, 0.993); force (-10.550, 0.138, 3.247)
C8: at (0.465, 1.845, 0.857); force (0.274, -0.186, 3.986)
N9: at (1.065, 2.729, 1.909); force (-8.188, 0.270, -0.439)
N10: at (-1.010, 1.909, 1.298); force (2.551, -9.326, -3.084)
O11: at (0.876, 2.342, -0.359); force (0.447, -22.013, 0.102)
C12: at (0.799, -0.701, -1.225); force (-1.344, -0.162, -0.923)
C13: at (0.115, -1.589, -2.214); force (-1.151, 1.213, 9.536)
H14: at (-2.162, -2.917, 0.109); force (-4.436, -3.290, 1.920)
H15: at (-1.034, -1.362, 1.615); force (0.246, 0.650, -0.920)
H16: at (0.839, 0.059, 2.097); force (0.124, 0.718, -1.735)
H17: at (1.987, 0.462, 0.991); force (8.206, 0.241, -1.218)
H18: at (1.947, 2.672, 1.984); force (8.354, -0.552, -0.014)
H19: at (0.724, 2.536, 2.856); force (-0.410, -0.083, -0.836)
H20: at (-1.535, 1.385, 0.478); force (1.065, 1.204, 2.232)
H21: at (-1.209, 2.768, 1.163); force (-2.072, 7.869, -0.900)
H22: at (0.844, 3.101, -0.385); force (-1.034, 21.842, -0.497)
H23: at (1.636, 0.029, -1.543); force (-1.465, -1.533, 0.442)
H24: at (0.476, -1.667, -3.106); force (1.754, -0.467, -5.387)

Bond to hydrogen, length, relaxed length, force on H away from its neighbour:
C4–H14 0.961 1.081 5.841
C5–H15 1.121 1.082 -0.967
C7–H16 1.169 1.089 -1.856
C7–H17 0.933 1.089 8.195
N9–H18 0.887 1.011 8.341
N9–H19 1.025 1.012 -0.620
N10–H20 1.106 1.011 -2.732
N10–H21 0.892 1.012 8.176
O11–H22 0.760 0.962 21.870
C12–H23 1.155 1.080 -2.152
C13–H24 0.965 1.080 5.671

O=C(O)[C@H]1O[C@H]1c1ccco1

Energy above the relaxed shape: 0.361 eV

O1: at (1.442, 1.241, 1.533); force (-0.264, 0.087, -0.028)
C2: at (0.602, 1.860, 0.951); force (-0.718, 0.948, -0.983)
O3: at (-0.310, 2.703, 1.537); force (0.613, -0.673, -0.424)
C4: at (0.367, 1.913, -0.569); force (0.493, 0.188, 2.276)
O5: at (1.327, 1.209, -1.311); force (0.727, 0.099, -0.452)
C6: at (0.034, 0.697, -1.270); force (-2.073, -1.816, -1.110)
C7: at (-0.190, -0.661, -0.645); force (2.324, 2.410, -0.192)
C8: at (0.640, -1.393, 0.141); force (-2.568, -1.398, -0.141)
C9: at (-0.143, -2.606, 0.392); force (1.293, 1.049, -0.216)
C10: at (-1.260, -2.449, -0.329); force (-1.736, -2.532, 0.923)
O11: at (-1.320, -1.293, -0.932); force (-0.625, 1.573, -1.371)
H12: at (-0.140, 2.646, 2.478); force (-0.013, 0.047, 0.428)
H13: at (0.009, 2.851, -0.949); force (0.043, 0.335, -0.101)
H14: at (-0.583, 0.858, -2.188); force (0.606, -0.265, 0.652)
H15: at (1.539, -1.125, 0.582); force (1.377, 0.509, 0.396)
H16: at (0.136, -3.422, 1.006); force (0.087, -0.546, 0.267)
H17: at (-2.162, -3.044, -0.437); force (0.433, -0.017, 0.078)

Bond to hydrogen, length, relaxed length, force on H away from its neighbour:
O3–H12 0.958 0.964 0.415
C4–H13 1.074 1.083 0.314
C6–H14 1.118 1.085 -0.908
C8–H15 1.037 1.074 1.494
C9–H16 1.059 1.075 0.599
C10–H17 1.086 1.072 -0.358